Geometry and vibrations of CC(=O)C(=C=O)CN(C)C, C7H11NO2 (calculated, isolated molecules, Å, at the energy minimum)

21
CC(=O)C(=C=O)CN(C)C
H 3.1336 1.6662 0.0505
H 2.3187 2.7450 1.2024
H 2.4608 1.0039 1.5382
N -1.5898 -0.7265 -0.4913
C 2.3110 1.7539 0.7612
H -0.9289 0.8889 -1.6061
C 1.7102 -0.7015 -0.5000
O 2.5391 -1.5096 -0.4649
H -1.2024 0.1430 1.4168
H -0.3682 -0.6965 -2.1563
H -0.9578 -2.6554 -0.9778
C -0.5606 -0.0822 -1.2777
C -1.2197 -2.0697 -0.0969
C -1.9944 0.0635 0.6580
H -0.3697 -2.0899 0.6030
O 0.1513 2.4039 -0.0155
H -2.2569 1.0688 0.3380
C 0.9944 1.5318 0.0591
H -2.0656 -2.5478 0.3938
C 0.7572 0.2133 -0.5555
H -2.8623 -0.4030 1.1211

Harmonic vibrations (cm^-1): 46, 58, 90, 100, 126, 144, 223, 265, 270, 290, 372, 408, 441, 504, 532, 563, 618, 645, 744, 844, 919, 979, 1045, 1072, 1074, 1082, 1121, 1181, 1187, 1275, 1320, 1345, 1364, 1396, 1408, 1443, 1462, 1475, 1480, 1485, 1490, 1499, 1510, 1524, 1730, 2162, 2941, 2958, 3042, 3061, 3071, 3083, 3113, 3120, 3122, 3140, 3166
Zero-point energy: 108.8 kcal/mol
Entropy at 298.15 K (vibrations below 60 cm^-1 counted as 60): 442.3 J/(mol K)
Rotational constants (GHz): 1.638, 1.139, 0.770